Bonds broken and formed, computed (isolated molecules, 298.15 K, bond dissociation enthalpies in kcal/mol, from a machine-learned potential, ±0.5 kcal/mol)

FC(F)(F)CC=S + CCl (chloromethane) → CF (fluoromethane) + FC(F)(Cl)CC=S: ΔH 14.3 kcal/mol
  broken: F-C in FC(F)(F)CC=S 126.8, C-Cl in CCl (chloromethane) 83.6
  formed: F-C in CF (fluoromethane) 110.3, C-Cl in FC(F)(Cl)CC=S 85.8